## Isomers of C10H13BrCl2N4O2S, calculated (isolated molecules, 298.15 K, machine-learned potential, ±0.013 eV)

isomer: relative enthalpy (eV)
- NCc1nc(Cl)sc1OC(=O)[C@]1(Cl)[C@H](CN)CN[C@H]1Br: 0.295
- NCc1nc(Cl)sc1OC(=O)[C@]1(Cl)[C@H](CN)CN[C@@H]1Br: 0.183
- NCc1nc(Cl)sc1OC(=O)[C@]1(Cl)[C@@H](CN)CN[C@H]1Br: 0.174
- NCc1nc(Cl)sc1OC(=O)[C@]1(Cl)[C@@H](CN)CN[C@@H]1Br: 0.000